A relaxed molecule: computed positions (pm); atoms in the order of the SMILES, hydrogens last

Positions:
C1 1.8 -89.0 397.4
N2 -19.0 -195.9 300.3
C3 30.8 -322.6 350.4
C4 28.8 -166.2 172.4
C5 119.6 -230.3 91.1
C6 122.0 -159.6 -32.3
C7 34.1 -54.3 -23.1
C8 0.8 50.4 -118.2
C9 28.9 32.7 -254.6
C10 -0.4 131.7 -346.4
C11 -60.0 250.6 -304.5
C12 -93.9 354.4 -406.7
F13 -194.9 315.4 -486.0
F14 -130.6 470.4 -351.1
F15 9.9 380.3 -487.5
C16 -89.3 269.6 -170.3
C17 -58.5 170.4 -78.0
N18 -21.1 -58.7 103.8
H19 -37.9 5.0 359.7
H20 108.2 -74.9 420.3
H21 -51.1 -113.9 489.2
H22 7.3 -401.5 279.3
H23 139.3 -321.0 367.0
H24 -18.3 -344.7 444.9
H25 178.7 -316.2 117.2
H26 185.5 -180.8 -116.7
H27 72.9 -60.2 -287.9
H28 22.2 116.8 -451.1
H29 -134.7 362.0 -137.5
H30 -78.3 188.7 26.8
H31 -103.1 -8.4 132.1

Bonds of each atom but hydrogen, with their lengths:
C1: N2 145.9, H19 108.8, H20 109.7, H21 108.8
N2: C1 145.9, C3 145.1, C4 139.7
C3: N2 145.1, H22 108.8, H23 109.8, H24 108.8
C4: N2 139.7, C5 137.7, N18 136.9
C5: C4 137.7, C6 142.2, H25 107.5
C6: C5 142.2, C7 137.5, H26 107.7
C7: C6 137.5, C8 145.3, N18 138.5
C8: C7 145.3, C9 140.4, C17 139.8
C9: C8 140.4, C10 138.2, H27 108.1
C10: C9 138.2, C11 139.4, H28 108.1
C11: C10 139.4, C12 149.6, C16 138.7
C12: C11 149.6, F13 134.2, F14 133.8, F15 134.1
F13: C12 134.2
F14: C12 133.8
F15: C12 134.1
C16: C11 138.7, C17 139.0, H29 108.0
C17: C8 139.8, C16 139.0, H30 108.2
N18: C4 136.9, C7 138.5, H31 100.3

Aromatic bonds: C4:C5, C4:N18, C5:C6, C6:C7, C7:N18, C8:C9, C8:C17, C9:C10, C10:C11, C11:C16, C16:C17

SMILES: CN(C)c1ccc(-c2ccc(C(F)(F)F)cc2)[nH]1